**Isomers, computed (isolated molecules, 298.15 K, from a machine-learned potential, ±1.2 kJ/mol)**

C5H6N2O2S:

{"isomer": "CCc1nc([N+](=O)[O-])cs1", "enthalpy_above_the_lowest_of_these_kj_per_mol": 322}
{"isomer": "COC(=O)c1nc(N)cs1", "enthalpy_above_the_lowest_of_these_kj_per_mol": 43}
{"isomer": "CC(=O)Oc1nc(N)cs1", "enthalpy_above_the_lowest_of_these_kj_per_mol": 40}
{"isomer": "COc1csc(C(N)=O)n1", "enthalpy_above_the_lowest_of_these_kj_per_mol": 38}
{"isomer": "COc1nc(C(N)=O)cs1", "enthalpy_above_the_lowest_of_these_kj_per_mol": 27}
{"isomer": "CC(=O)Nc1nc(O)cs1", "enthalpy_above_the_lowest_of_these_kj_per_mol": 0}

C14H19N7O3:

{"isomer": "CCOc1cc(N(C(=O)c2ccnnn2)/C(CCCN)=N\\O)c[nH]1", "enthalpy_above_the_lowest_of_these_kj_per_mol": 6}
{"isomer": "CCOc1cc(N(C(=O)c2ccnnn2)/C(CCCN)=N/O)c[nH]1", "enthalpy_above_the_lowest_of_these_kj_per_mol": 0}

C10H9NO4:

{"isomer": "O=C(O)c1cccc(/C=C\\C[N+](=O)[O-])c1", "enthalpy_above_the_lowest_of_these_kj_per_mol": 6}
{"isomer": "O=C(O)c1cccc(/C=C/C[N+](=O)[O-])c1", "enthalpy_above_the_lowest_of_these_kj_per_mol": 0}

C6H6F3N3O2:

{"isomer": "OCn1cc(/C(=N/O)C(F)(F)F)cn1", "enthalpy_above_the_lowest_of_these_kj_per_mol": 20}
{"isomer": "OCn1cc(/C(=N\\O)C(F)(F)F)cn1", "enthalpy_above_the_lowest_of_these_kj_per_mol": 0}

C6H8ClF5N2:

{"isomer": "FC(F)[C@@H]1CCN(C(F)(F)F)[C@H](Cl)N1", "enthalpy_above_the_lowest_of_these_kj_per_mol": 27}
{"isomer": "FC(F)[C@@H]1CCN(C(F)(F)F)[C@@H](Cl)N1", "enthalpy_above_the_lowest_of_these_kj_per_mol": 0}

C14H20BNO4:

{"isomer": "CN[C@@]1(B(O)O)C[C@@H](Cc2ccccc2)C[C@H]1C(=O)O", "enthalpy_above_the_lowest_of_these_kj_per_mol": 16}
{"isomer": "CN[C@@]1(B(O)O)C[C@H](Cc2ccccc2)C[C@H]1C(=O)O", "enthalpy_above_the_lowest_of_these_kj_per_mol": 14}
{"isomer": "CN[C@@]1(B(O)O)C[C@H](Cc2ccccc2)C[C@@H]1C(=O)O", "enthalpy_above_the_lowest_of_these_kj_per_mol": 6}
{"isomer": "CN[C@@]1(B(O)O)C[C@@H](Cc2ccccc2)C[C@@H]1C(=O)O", "enthalpy_above_the_lowest_of_these_kj_per_mol": 0}